## Geometry, computed (gas phase, Å, at the energy minimum)

### C#CN1CC[C@H](C=O)CC1=O, C8H9NO2

20
C#CN1CC[C@H](C=O)CC1=O
C -3.312 -1.430 1.599
C -2.338 -0.905 1.126
N -1.194 -0.394 0.612
C -0.070 -1.335 0.475
C 1.238 -0.618 0.223
C 1.060 0.375 -0.906
C 2.350 1.035 -1.319
O 3.425 0.783 -0.833
C 0.054 1.441 -0.479
C -1.235 0.894 0.095
O -2.241 1.563 0.141
H -4.184 -1.865 2.017
H -0.290 -2.022 -0.346
H -0.026 -1.917 1.393
H 2.008 -1.350 -0.015
H 1.563 -0.088 1.120
H 0.671 -0.135 -1.796
H 2.256 1.798 -2.113
H -0.229 2.102 -1.296
H 0.494 2.067 0.303

Rotational constants (GHz): 2.679, 0.672, 0.554

### O=C(CCCl)[C@H](O)CCl, C5H8Cl2O2

17
O=C(CCCl)[C@H](O)CCl
O 0.240 -0.311 1.789
C 0.058 -0.005 0.633
C 1.053 -0.327 -0.456
C 2.466 -0.429 0.070
Cl 3.082 1.191 0.502
C -1.224 0.716 0.249
O -2.061 0.847 1.356
C -1.951 0.027 -0.893
Cl -2.225 -1.700 -0.547
H 0.993 0.409 -1.258
H 0.748 -1.292 -0.874
H 2.502 -1.030 0.972
H 3.140 -0.832 -0.678
H -0.926 1.709 -0.120
H -1.582 0.453 2.099
H -2.925 0.487 -1.023
H -1.388 0.087 -1.821

Rotational constants (GHz): 2.203, 0.564, 0.513